Heats of reaction, computed (gas phase, 298.15 K, machine-learned potential, ±2 kJ/mol)

reaction: type, reaction enthalpy (kJ/mol), ΔG (kJ/mol)
C#CCC(O)CC + C (methane) → C#CCCO ((2-hydroxyethyl)acetylene) + CCC (propane): exchange of groups with methane, 30, 23
C#CCC(O)CC → C#CC=CCC + O (water): loss of water, 40, -8
C#CCC(O)CC(=O)OO + C (methane) → C#C (acetylene) + CCC(O)CC(=O)OO: exchange of groups with methane, 27, 25
C#CCC(O)CC(=O)OO + ClCl (chlorine) → C#CC(Cl)C(O)CC(=O)OO + Cl (hydrogen chloride): chlorination of a saturated carbon, -108, -106
C#CCC(O)CC(N)=O + C (methane) → C#CC (propyne) + CC(O)CC(N)=O: exchange of groups with methane, 11, 6
C#CCC(O)CC(N)=O + [H][H] (hydrogen) → C=CCC(O)CC(N)=O: hydrogenation of the C#C bond to C=C, -165, -129